**Heats of reaction (computed, gas phase, 298.15 K, ±0.03 eV)**

reaction	type	heat of reaction (eV)
CC=NCC(C)C + dimethyl sulfone (CS(C)(=O)=O) → CC(C)CN=CCS(C)(=O)=O + methane (C)	reverse of the exchange of groups with methane	-0.120
CC(C)CNCCS(C)(=O)=O → CC(C)CN=CCS(C)(=O)=O + hydrogen ([H][H])	reverse of the hydrogenation of the C=N bond	0.863
CC(C)CN=CCS(=O)(=O)CCl + hydrogen chloride (Cl) → CC(C)CN=CCS(C)(=O)=O + chlorine (ClCl)	reverse of the chlorination of a saturated carbon	0.974
CC(C)C(Cl)N=CCS(C)(=O)=O + hydrogen chloride (Cl) → CC(C)CN=CCS(C)(=O)=O + chlorine (ClCl)	reverse of the chlorination of a saturated carbon	1.325